A relaxed molecule: computed positions (Å); atoms in the order of the SMILES, hydrogens last

N#CCC(=O)OC(=O)CC=O

| atom | x (Å) | y (Å) | z (Å) |
| --- | --- | --- | --- |
| N1 | -0.578 | -0.291 | 4.114 |
| C2 | -0.202 | 0.217 | 3.148 |
| C3 | 0.292 | 0.874 | 1.944 |
| C4 | -0.495 | 0.491 | 0.716 |
| O5 | -1.353 | -0.335 | 0.648 |
| O6 | -0.086 | 1.274 | -0.324 |
| C7 | -0.224 | 0.873 | -1.643 |
| O8 | -0.203 | 1.715 | -2.484 |
| C9 | -0.301 | -0.603 | -1.937 |
| C10 | 0.754 | -1.461 | -1.283 |
| O11 | 1.487 | -1.103 | -0.396 |
| H12 | 1.328 | 0.589 | 1.759 |
| H13 | 0.266 | 1.955 | 2.064 |
| H14 | -1.271 | -0.995 | -1.623 |
| H15 | -0.232 | -0.714 | -3.018 |
| H16 | 0.812 | -2.485 | -1.684 |

Bonds of each atom but hydrogen, with their lengths:
N1: C2 1.154
C2: N1 1.154, C3 1.458
C3: C2 1.458, C4 1.508, H12 1.090, H13 1.088
C4: C3 1.508, O5 1.193, O6 1.365
O5: C4 1.193
O6: C4 1.365, C7 1.385
C7: O6 1.385, O8 1.190, C9 1.507
O8: C7 1.190
C9: C7 1.507, C10 1.509, H14 1.092, H15 1.089
C10: C9 1.509, O11 1.205, H16 1.101
O11: C10 1.205

Double bonds: C4=O5, C7=O8, C10=O11
Triple bond: N1#C2